Calculated bond strengths (isolated molecules, 298.15 K, some bonds left out, from a machine-learned potential, ±0.4 kcal/mol):

**CC(O)=CF**

| bond | radicals formed | bond dissociation enthalpy (kcal/mol) |
| --- | --- | --- |
| C-C | methyl radical, [CH3] + O[C]=CF | 107.1 |
| C-O | C[C]=CF + hydroxyl radical, [OH] | 111.0 |
| C-F | [CH]=C(C)O + fluorine atom, [F] | 124.1 |
| C-H | [CH2]C(O)=CF + hydrogen atom, [H] | 89.6 |
| C-H | CC(O)=[C]F + hydrogen atom, [H] | 117.5 |

**CC(O)=CN**

| bond | radicals formed | bond dissociation enthalpy (kcal/mol) |
| --- | --- | --- |
| C-C | methyl radical, [CH3] + NC=[C]O | 105.7 |
| C-O | C[C]=CN + hydroxyl radical, [OH] | 111.3 |
| C-N | [CH]=C(C)O + amino radical, [NH2] | 103.0 |
| C-H | [CH2]C(O)=CN + hydrogen atom, [H] | 86.2 |
| O-H | CC([O])=CN + hydrogen atom, [H] | 70.4 |
| C-H | CC(O)=[C]N + hydrogen atom, [H] | 107.7 |
| N-H | CC(O)=C[NH] + hydrogen atom, [H] | 77.8 |

**CC(O)=CN(C)C**

| bond | radicals formed | bond dissociation enthalpy (kcal/mol) |
| --- | --- | --- |
| C-C | methyl radical, [CH3] + CN(C)C=[C]O | 106.9 |
| C-O | C[C]=CN(C)C + hydroxyl radical, [OH] | 110.7 |
| C-N | [CH]=C(C)O + C[N]C | 96.3 |
| C-N | C[N]C=C(C)O + methyl radical, [CH3] | 59.1 |
| C-H | [CH2]C(O)=CN(C)C + hydrogen atom, [H] | 90.1 |
| O-H | CC([O])=CN(C)C + hydrogen atom, [H] | 73.0 |
| C-H | CC(O)=[C]N(C)C + hydrogen atom, [H] | 106.7 |
| C-H | [CH2]N(C)C=C(C)O + hydrogen atom, [H] | 92.6 |

**CC(O)=COC(F)(F)F**

| bond | radicals formed | bond dissociation enthalpy (kcal/mol) |
| --- | --- | --- |
| C-C | methyl radical, [CH3] + O[C]=COC(F)(F)F | 108.3 |
| C-O | C[C]=COC(F)(F)F + hydroxyl radical, [OH] | 112.2 |
| C-O | [CH]=C(C)O + [O]C(F)(F)F | 111.1 |
| C-O | CC(O)=C[O] + F[C](F)F | 67.8 |
| C-F | CC(O)=CO[C](F)F + fluorine atom, [F] | 128.2 |
| C-H | [CH2]C(O)=COC(F)(F)F + hydrogen atom, [H] | 90.1 |
| O-H | CC([O])=COC(F)(F)F + hydrogen atom, [H] | 82.4 |
| C-H | CC(O)=[C]OC(F)(F)F + hydrogen atom, [H] | 115.9 |